A distorted molecule: calculated positions (Å) and forces (eV/Å, ±0.009); atoms in the order of the SMILES, hydrogens last

# Cc1ccc(NC(=S)NC#N)cc1

Energy above the relaxed shape: 2.365 eV

atom  x (Å)   y (Å)   z (Å)   Fx (eV/Å)  Fy (eV/Å)  Fz (eV/Å)
C1    0.957   2.825   2.454   3.561      4.022      -1.653
C2    0.616   1.817   1.467   0.979      -1.146     1.177
C3    -0.600  1.222   1.406   -5.612     2.744      2.749
C4    -1.089  0.289   0.559   4.462      0.034      -0.738
C5    -0.059  -0.255  -0.263  -3.282     -1.773     -0.671
N6    -0.396  -1.295  -1.208  2.414      0.675      -2.274
C7    -1.260  -2.296  -1.235  -2.091     0.506      2.755
S8    -2.406  -2.568  -0.035  0.415      -0.277     -0.546
N9    -1.258  -3.121  -2.330  0.880      1.112      -0.127
C10   -0.438  -2.896  -3.324  7.966      0.415      -6.697
N11   0.538   -2.768  -4.147  -6.822     -0.596     5.467
C12   1.215   0.181   -0.266  1.003      1.649      2.644
C13   1.560   1.177   0.763   3.308      -1.007     -4.754
H14   0.450   2.879   3.342   -1.831     -0.338     1.925
H15   2.071   2.775   2.795   -1.796     0.011      -0.936
H16   0.834   3.921   1.963   0.329      -2.302     1.082
H17   -1.441  1.733   2.086   1.856      -1.168     -1.306
H18   -2.062  0.005   0.582   -2.372     -0.983     -0.158
H19   0.255   -1.256  -2.031  -0.822     -0.184     0.998
H20   -1.906  -3.846  -2.400  -1.237     -1.053     0.259
H21   1.963   -0.284  -0.883  0.184      0.066      -0.056
H22   2.632   1.543   0.624   -1.491     -0.407     0.859